# Electron affinities of radicals, calculated (gas phase, 298.15 K, ±0.5 kcal/mol)

radical: anion, electron affinity (kcal/mol)
[CH2]C(=O)C(C)(C)CCN: [CH2-]C(=O)C(C)(C)CCN, 47.1